Bonds broken and formed (calculated, isolated molecules, 298.15 K, bond dissociation enthalpies in kJ/mol, from a machine-learned potential, ±2 kJ/mol)

CC#CC#CCc1ccc(Cl)cc1 + N (ammonia) → CN (methylamine) + C#CC#CCc1ccc(Cl)cc1; broken C-C in CC#CC#CCc1ccc(Cl)cc1 520, N-H in N (ammonia) 449; formed C-N in CN (methylamine) 352, C-H in C#CC#CCc1ccc(Cl)cc1 549; ΔH 969 - 901 = 68 kJ/mol